Bond dissociation enthalpy by substituent (calculated, gas phase, 298.15 K, machine-learned potential, ±0.5 kcal/mol)

substituent,molecule,product,bond dissociation enthalpy (kcal/mol)
methoxymethyl,COCCC(N)c1cccs1,COCC[C](N)c1cccs1 + [H],77.1
isopropenyl,C=C(C)CC(N)c1cccs1,C=C(C)C[C](N)c1cccs1 + [H],77.5
H,CC(N)c1cccs1,C[C](N)c1cccs1 + [H],78.1
4-fluorophenyl,NC(Cc1ccc(F)cc1)c1cccs1,N[C](Cc1ccc(F)cc1)c1cccs1 + [H],78.8
4-nitrophenyl,NC(Cc1ccc([N+](=O)[O-])cc1)c1cccs1,N[C](Cc1ccc([N+](=O)[O-])cc1)c1cccs1 + [H],79.7
cyano,N#CCC(N)c1cccs1,N#CC[C](N)c1cccs1 + [H],80.3
allyl,C=CCCC(N)c1cccs1,C=CCC[C](N)c1cccs1 + [H],82.2